# Bonds broken and formed, calculated (gas phase, 298.15 K, bond dissociation enthalpies in kcal/mol, ±0.6 kcal/mol)

O=C(CBr)c1cccc(C(F)(F)F)c1 + ammonia (N) -> NBr + CC(=O)c1cccc(C(F)(F)F)c1
Broken: Br-C in O=C(CBr)c1cccc(C(F)(F)F)c1 62.2, N-H in ammonia (N) 107.2
Formed: Br-N in NBr 52.1, C-H in CC(=O)c1cccc(C(F)(F)F)c1 96.7
ΔH = 169.4 - 148.8 = 20.6 kcal/mol

O=C(CC(F)(F)F)c1cccc(CO)c1 + hydrogen ([H][H]) -> O=Cc1cccc(CO)c1 + CC(F)(F)F
Broken: C-C in O=C(CC(F)(F)F)c1cccc(CO)c1 83.2, H-H in hydrogen ([H][H]) 104.1
Formed: C-H in O=Cc1cccc(CO)c1 91.0, C-H in CC(F)(F)F 106.1
ΔH = 187.3 - 197.1 = -9.8 kcal/mol